Geometry (calculated, isolated molecules, Å, at the energy minimum)

19
C9H6FN3
C 1.1493 0.3531 -2.9061
C -1.1251 -0.2334 2.5727
C 0.7711 -1.5523 2.2775
H 1.8338 -0.8578 -1.2613
C -0.0288 -0.2336 0.6146
C 0.0745 0.2747 -0.7716
F -2.1303 0.2158 3.3114
C -0.8487 1.1888 -1.2716
H 1.5175 -2.2621 2.6074
C -0.7062 1.6289 -2.5811
H -1.4112 2.3384 -2.9941
C -0.2400 -1.1450 3.1279
H 1.9355 0.0393 -3.5801
C 1.0986 -0.1510 -1.6136
N 0.8891 -1.1077 1.0232
H -1.6570 1.5441 -0.6509
N 0.2700 1.2292 -3.4002
H -0.3419 -1.4983 4.1406
N -1.0503 0.2291 1.3554

Structure: Fc1ccnc(-c2ccncc2)n1

10
C4H2BrFN2
Br -2.4322 0.0217 2.2574
C 0.6632 1.0303 0.0315
H 0.0829 -1.9691 -1.3053
C 0.8793 -0.0300 -0.8358
N -0.9801 -1.0953 0.2268
C -1.0577 -0.0111 0.9742
F 1.4527 2.0887 -0.0343
N -0.2832 1.0706 0.9355
H 1.6706 -0.0173 -1.5667
C 0.0045 -1.0884 -0.6833

Structure: Fc1ccnc(Br)n1

23
C11H9FN2
C 0.7838 -3.3534 -0.0920
H -0.2947 -0.9941 -2.2757
N -1.2309 1.6856 -0.8103
C 0.2227 -1.4304 -1.4316
H 2.2116 -0.5425 1.1565
C 0.9805 -0.6117 -0.5960
H 0.9743 1.0836 -1.9072
C -2.1420 2.6897 1.1528
C -2.2170 2.2370 -0.1550
C -0.0762 1.5675 -0.1332
H -0.4611 -3.4206 -1.8399
H -0.7355 2.8456 2.7662
N 0.1354 1.9654 1.1193
C 0.1258 -2.7948 -1.1823
C 1.0526 0.8769 -0.8421
C 1.5366 -2.5410 0.7490
H 1.9920 1.2720 -0.4626
H -2.9849 3.1386 1.6518
F -3.3622 2.3646 -0.8132
H 0.7123 -4.4145 0.1003
C -0.9061 2.5222 1.7481
H 2.0506 -2.9691 1.5980
C 1.6321 -1.1767 0.4988

Structure: Fc1ccnc(Cc2ccccc2)n1

10
C4H2F2N2
C -0.9588 0.3738 0.7339
C -0.5485 -0.9133 0.4442
F 1.2898 2.2525 -1.0419
C 0.5465 -0.9955 -0.4032
H -1.0323 -1.7910 0.8377
N -0.3507 1.4613 0.2404
C 0.6694 1.2042 -0.5432
N 1.1730 0.0367 -0.9100
H -1.8032 0.5545 1.3836
F 1.0149 -2.1832 -0.7416

Structure: Fc1ccnc(F)n1

15
C6H5FN2O
N 0.1012 -0.2740 -2.6847
C 0.7121 -1.1544 -1.9211
C -0.6730 -0.0120 2.3683
C 0.3464 -0.1170 0.0266
H -1.6504 0.0681 1.9093
C 0.5056 -0.1127 1.5001
C -0.4188 0.7644 -2.0220
H -0.9184 1.5102 -2.6252
H 1.3831 -0.6294 1.8660
O 0.1839 1.1078 2.1592
H -0.7313 1.7427 -0.1166
C -0.3262 0.8957 -0.6471
N 0.8834 -1.1591 -0.6149
F 1.2367 -2.1864 -2.5570
H -0.6343 -0.4438 3.3591

Structure: Fc1nccc([C@@H]2CO2)n1